**Bonds broken and formed (calculated, gas phase, 298.15 K, bond dissociation enthalpies in kcal/mol, ±0.6 kcal/mol)**

COC(=O)c1ccc2ccoc2c1 + ClCl (chlorine) -> COC(=O)Cl + Clc1ccc2ccoc2c1
Broken: C-C in COC(=O)c1ccc2ccoc2c1 108.5, Cl-Cl in ClCl (chlorine) 57.8
Formed: C-Cl in COC(=O)Cl 86.0, C-Cl in Clc1ccc2ccoc2c1 96.8
ΔH = 166.3 - 182.8 = -16.5 kcal/mol

COc1cc2ccc(Br)cc2o1 + N (ammonia) -> CON + Brc1ccc2ccoc2c1
Broken: O-C in COc1cc2ccc(Br)cc2o1 111.0, N-H in N (ammonia) 107.2
Formed: O-N in CON 55.3, C-H in Brc1ccc2ccoc2c1 119.8
ΔH = 218.2 - 175.1 = 43.1 kcal/mol

COc1cc2ccc(C(C)=O)cc2o1 + ClCl (chlorine) -> COc1cc2ccc(C(=O)CCl)cc2o1 + Cl (hydrogen chloride)
Broken: C-H in COc1cc2ccc(C(C)=O)cc2o1 96.8, Cl-Cl in ClCl (chlorine) 57.8
Formed: C-Cl in COc1cc2ccc(C(=O)CCl)cc2o1 75.9, H-Cl in Cl (hydrogen chloride) 103.0
ΔH = 154.6 - 178.9 = -24.3 kcal/mol

COc1cc2ccc(C(F)(F)F)cc2o1 + Cl (hydrogen chloride) -> COc1cc2ccc(Cl)cc2o1 + FC(F)F (fluoroform)
Broken: C-C in COc1cc2ccc(C(F)(F)F)cc2o1 111.6, Cl-H in Cl (hydrogen chloride) 103.0
Formed: C-Cl in COc1cc2ccc(Cl)cc2o1 97.0, C-H in FC(F)F (fluoroform) 106.6
ΔH = 214.6 - 203.6 = 11.0 kcal/mol